# Computed bond strengths (isolated molecules, 298.15 K, from a machine-learned potential, ±3 kJ/mol)

## COC(O)(C[SiH3])c1ccc(C(F)(F)F)cc1

bond: radicals formed | bond dissociation enthalpy (kJ/mol)
- C-C: CO[C](O)c1ccc(C(F)(F)F)cc1 + [CH2][SiH3] | 322.3
- C-O: C[O] (methoxy radical) + O[C](C[SiH3])c1ccc(C(F)(F)F)cc1 | 325.0
- C-O: [CH3] (methyl radical) + [O]C(O)(C[SiH3])c1ccc(C(F)(F)F)cc1 | 357.1
- C-Si: [CH2]C(O)(OC)c1ccc(C(F)(F)F)cc1 + [SiH3] | 368.5
- C-O: CO[C](C[SiH3])c1ccc(C(F)(F)F)cc1 + [OH] (hydroxyl radical) | 370.5
- Si-H: COC(O)(C[SiH2])c1ccc(C(F)(F)F)cc1 + [H] (hydrogen atom) | 387.0
- C-H: [CH2]OC(O)(C[SiH3])c1ccc(C(F)(F)F)cc1 + [H] (hydrogen atom) | 409.7
- C-H: COC(O)([CH][SiH3])c1ccc(C(F)(F)F)cc1 + [H] (hydrogen atom) | 414.2
- C-C: CO[C](O)C[SiH3] + FC(F)(F)c1cc[c]cc1 | 420.6
- O-H: COC([O])(C[SiH3])c1ccc(C(F)(F)F)cc1 + [H] (hydrogen atom) | 448.9
- C-C: COC(O)(C[SiH3])c1cc[c]cc1 + F[C](F)F | 463.9
- C-H: COC(O)(C[SiH3])c1c[c]c(C(F)(F)F)cc1 + [H] (hydrogen atom) | 477.4
- C-H: COC(O)(C[SiH3])c1[c]cc(C(F)(F)F)cc1 + [H] (hydrogen atom) | 477.9
- C-F: COC(O)(C[SiH3])c1ccc([C](F)F)cc1 + [F] (fluorine atom) | 498.9

## NC(=O)c1ccc2nc(-c3ccccc3)[nH]c2c1

- N-H: NC(=O)c1ccc2c(c1)[N]C(c1ccccc1)=N2 + [H] (hydrogen atom) | 403.6
- C-N: [NH2] (amino radical) + O=[C]c1ccc2nc(-c3ccccc3)[nH]c2c1 | 408.8
- C-C: N[C]=O + [c]1ccc2nc(-c3ccccc3)[nH]c2c1 | 426.8
- N-H: [NH]C(=O)c1ccc2nc(-c3ccccc3)[nH]c2c1 + [H] (hydrogen atom) | 460.9
- C-H: NC(=O)c1[c]cc2nc(-c3ccccc3)[nH]c2c1 + [H] (hydrogen atom) | 464.4
- C-H: NC(=O)c1ccc2nc(-c3[c]cccc3)[nH]c2c1 + [H] (hydrogen atom) | 469.9
- C-H: NC(=O)c1[c]c2[nH]c(-c3ccccc3)nc2cc1 + [H] (hydrogen atom) | 471.1
- C-H: NC(=O)c1ccc2nc(-c3c[c]ccc3)[nH]c2c1 + [H] (hydrogen atom) | 472.2
- C-H: NC(=O)c1ccc2nc(-c3cc[c]cc3)[nH]c2c1 + [H] (hydrogen atom) | 473.0
- C-H: NC(=O)c1c[c]c2nc(-c3ccccc3)[nH]c2c1 + [H] (hydrogen atom) | 480.0
- C-C: NC(=O)c1ccc2n[c][nH]c2c1 + [c]1ccccc1 (phenyl radical) | 521.6

## C=COCOc1nsc(NC#CNN)n1

- N-N: C=COCOc1nsc(NC#C[NH])n1 + [NH2] (amino radical) | 192.3
- C-O: C=C[O] + [CH2]Oc1nsc(NC#CNN)n1 | 284.0
- C-O: [CH2]OC=C + NNC#CNc1nc([O])ns1 | 289.5
- N-H: C=COCOc1nsc(NC#C[N]N)n1 + [H] (hydrogen atom) | 311.2
- N-H: C=COCOc1nsc([N]C#CNN)n1 + [H] (hydrogen atom) | 325.3
- N-H: C=COCOc1nsc(NC#CN[NH])n1 + [H] (hydrogen atom) | 349.6
- C-N: C=COCOc1n[c]sn1 + [NH]C#CNN | 350.3
- C-N: C=COCOc1nsc([NH])n1 + [C]#CNN | 372.9
- C-N: [C]#CNc1nc(OCOC=C)ns1 + [NH]N | 374.6
- C-O: [CH]=C (vinyl radical) + NNC#CNc1nc(OC[O])ns1 | 406.2
- C-H: C=CO[CH]Oc1nsc(NC#CNN)n1 + [H] (hydrogen atom) | 409.6
- C-O: C=COC[O] + NNC#CNc1n[c]ns1 | 434.8
- C-H: C=[C]OCOc1nsc(NC#CNN)n1 + [H] (hydrogen atom) | 459.7
- C-H: [CH]=COCOc1nsc(NC#CNN)n1 + [H] (hydrogen atom) | 474.6